Bond dissociation enthalpies (calculated, isolated molecules, 298.15 K, some bonds left out, ±0.5 kcal/mol):

C=CC1CNCO1

bond  radicals formed                      bond dissociation enthalpy (kcal/mol)
C-C   [CH]=C (vinyl radical) + [CH]1CNCO1  97.0
C-H   [CH]=CC1CNCO1 + [H] (hydrogen atom)  111.8
C-H   C=[C]C1CNCO1 + [H] (hydrogen atom)   108.8
C-H   C=C[C]1CNCO1 + [H] (hydrogen atom)   79.7
C-H   C=CC1[CH]NCO1 + [H] (hydrogen atom)  96.2
N-H   C=CC1C[N]CO1 + [H] (hydrogen atom)   93.2
C-H   C=CC1CN[CH]O1 + [H] (hydrogen atom)  94.0

C=CC1CNCSC1

bond  radicals formed                       bond dissociation enthalpy (kcal/mol)
C-C   [CH]=C (vinyl radical) + [CH]1CNCSC1  99.4
C-H   [CH]=CC1CNCSC1 + [H] (hydrogen atom)  111.0
C-H   C=[C]C1CNCSC1 + [H] (hydrogen atom)   107.7
C-H   C=C[C]1CNCSC1 + [H] (hydrogen atom)   84.4
N-H   C=CC1C[N]CSC1 + [H] (hydrogen atom)   95.7
C-H   C=CC1CN[CH]SC1 + [H] (hydrogen atom)  90.8
C-H   C=CC1[CH]SCNC1 + [H] (hydrogen atom)  94.1

C=CC1CNSC1C

bond  radicals formed                         bond dissociation enthalpy (kcal/mol)
C-C   [CH]=C (vinyl radical) + CC1[CH]CNS1    99.4
C-C   C=CC1[CH]SNC1 + [CH3] (methyl radical)  81.5
C-H   [CH]=CC1CNSC1C + [H] (hydrogen atom)    111.2
C-H   C=[C]C1CNSC1C + [H] (hydrogen atom)     107.4
C-H   C=C[C]1CNSC1C + [H] (hydrogen atom)     84.2
C-H   C=CC1[CH]NSC1C + [H] (hydrogen atom)    94.8
N-H   C=CC1C[N]SC1C + [H] (hydrogen atom)     78.7
C-H   C=CC1CNS[C]1C + [H] (hydrogen atom)     90.8
C-H   [CH2]C1SNCC1C=C + [H] (hydrogen atom)   100.3

C=CC1COCC1C#N

bond  radicals formed                         bond dissociation enthalpy (kcal/mol)
C-C   [CH]=C (vinyl radical) + N#CC1[CH]COC1  99.7
C-C   C=CC1[CH]COC1 + [C]#N                   118.2
C-H   [CH]=CC1COCC1C#N + [H] (hydrogen atom)  111.8
C-H   C=[C]C1COCC1C#N + [H] (hydrogen atom)   109.0
C-H   C=C[C]1COCC1C#N + [H] (hydrogen atom)   84.3
C-H   C=CC1[CH]OCC1C#N + [H] (hydrogen atom)  93.9
C-H   C=CC1CO[CH]C1C#N + [H] (hydrogen atom)  94.1
C-H   C=CC1COC[C]1C#N + [H] (hydrogen atom)   91.0

C=CCOC1CCO1

bond  radicals formed                        bond dissociation enthalpy (kcal/mol)
C-C   [CH]=C (vinyl radical) + [CH2]OC1CCO1  98.1
C-O   [CH2]C=C (allyl radical) + [O]C1CCO1   68.7
C-O   C=CC[O] + [CH]1CCO1                    92.1
C-H   [CH]=CCOC1CCO1 + [H] (hydrogen atom)   111.6
C-H   C=[C]COC1CCO1 + [H] (hydrogen atom)    109.1
C-H   C=C[CH]OC1CCO1 + [H] (hydrogen atom)   81.7
C-H   C=CCO[C]1CCO1 + [H] (hydrogen atom)    96.2
C-H   C=CCOC1[CH]CO1 + [H] (hydrogen atom)   103.7
C-H   C=CCOC1C[CH]O1 + [H] (hydrogen atom)   96.7

C=CCOc1nnns1

bond  radicals formed                         bond dissociation enthalpy (kcal/mol)
C-C   [CH]=C (vinyl radical) + [CH2]Oc1nnns1  100.9
C-O   [CH2]C=C (allyl radical) + [O]c1nnns1   57.3
C-O   C=CC[O] + [c]1nnns1                     107.4
C-H   [CH]=CCOc1nnns1 + [H] (hydrogen atom)   111.5
C-H   C=[C]COc1nnns1 + [H] (hydrogen atom)    110.0
C-H   C=C[CH]Oc1nnns1 + [H] (hydrogen atom)   84.6

C=CCSc1conn1

bond  radicals formed                         bond dissociation enthalpy (kcal/mol)
C-C   [CH]=C (vinyl radical) + [CH2]Sc1conn1  96.8
C-S   C=CC[S] + [c]1conn1                     96.9
C-H   [CH]=CCSc1conn1 + [H] (hydrogen atom)   112.0
C-H   C=[C]CSc1conn1 + [H] (hydrogen atom)    108.5
C-H   C=C[CH]Sc1conn1 + [H] (hydrogen atom)   84.6

C=CCc1nnon1

bond  radicals formed                        bond dissociation enthalpy (kcal/mol)
C-C   [CH]=C (vinyl radical) + [CH2]c1nnon1  91.2
C-C   [CH2]C=C (allyl radical) + [c]1nnon1   101.4
C-H   [CH]=CCc1nnon1 + [H] (hydrogen atom)   111.7
C-H   C=[C]Cc1nnon1 + [H] (hydrogen atom)    109.3
C-H   C=C[CH]c1nnon1 + [H] (hydrogen atom)   79.8